**Conformers (computed, gas phase, atoms numbered as in the SMILES, hydrogens last, ±0.1 kcal/mol)**

**CS[C@@H]1CC(=O)N(Br)C1**

conformer: shape | relative energy (kcal/mol)
- 1: C1-S2-C3-C4 -176° | 0.00
- 2: C1-S2-C3-C4 -68° | 0.18
- 3: C1-S2-C3-C4 59° | 0.33
- 4: C1-S2-C3-C4 55° | 0.46
- 5: C1-S2-C3-C4 -174° | 0.83

**C=CC/C=C/C=C\N**

- 1: C1-C2-C3-C4 115°; C2-C3-C4-C5 116°; C4-C5-C6-C7 178°; C6-C7-N8-H18 -23° | 0.00
- 2: C1-C2-C3-C4 -10°; C2-C3-C4-C5 114°; C4-C5-C6-C7 178°; C6-C7-N8-H18 -23° | 0.09
- 3: C1-C2-C3-C4 -10°; C2-C3-C4-C5 117°; C4-C5-C6-C7 -179°; C6-C7-N8-H18 154° | 0.13
- 4: C1-C2-C3-C4 -117°; C2-C3-C4-C5 14°; C4-C5-C6-C7 179°; C6-C7-N8-H18 -153° | 0.15
- 5: C1-C2-C3-C4 122°; C2-C3-C4-C5 -117°; C4-C5-C6-C7 -178°; C6-C7-N8-H18 23° | 0.53

**C=CC/C=C\C=C/N**

- 1: C1-C2-C3-C4 3°; C2-C3-C4-C5 -120°; C4-C5-C6-C7 48°; C6-C7-N8-H18 17° | 0.00
- 2: C1-C2-C3-C4 -117°; C2-C3-C4-C5 -113°; C4-C5-C6-C7 -175°; C6-C7-N8-H18 157° | 0.09
- 3: C1-C2-C3-C4 11°; C2-C3-C4-C5 -98°; C4-C5-C6-C7 -176°; C6-C7-N8-H18 155° | 0.10
- 4: C1-C2-C3-C4 -11°; C2-C3-C4-C5 106°; C4-C5-C6-C7 179°; C6-C7-N8-H18 21° | 0.18
- 5: C1-C2-C3-C4 116°; C2-C3-C4-C5 127°; C4-C5-C6-C7 52°; C6-C7-N8-H18 150° | 0.92

**C[Si](C)(C)/C=C/c1ccc([N+](=O)[O-])cc1**

- 1: C1-Si2-C5-C6 -2°; C5-C6-C7-C8 179°; C9-C10-N11-O12 178° | 0.00
- 2: C1-Si2-C5-C6 3°; C5-C6-C7-C8 10°; C9-C10-N11-O12 1° | 0.01

**NC(=O)C1=C[C@@H](Cl)C1**

- 1: H9-N1-C2-O3 166°; N1-C2-C4-C5 -13° | 0.00
- 2: H9-N1-C2-O3 -5°; N1-C2-C4-C5 -179° | 0.20

**O/N=C\N(Cc1ncn[nH]1)c1cc[nH]n1**

- 1: H16-O1-N2-C3 179°; N2-C3-N4-C5 -33°; C3-N4-C5-C6 114°; N4-C5-C6-N7 116°; C3-N4-C11-C12 177°; hydrogen bond N10-H···O1 2.16 Å | 0.00
- 2: H16-O1-N2-C3 -176°; N2-C3-N4-C5 43°; C3-N4-C5-C6 74°; N4-C5-C6-N7 -113°; C3-N4-C11-C12 33°; hydrogen bond N10-H···N15 2.18 Å | 1.28
- 3: H16-O1-N2-C3 -180°; N2-C3-N4-C5 -41°; C3-N4-C5-C6 117°; N4-C5-C6-N7 134°; C3-N4-C11-C12 -26°; hydrogen bond N10-H···O1 2.26 Å | 1.98
- 4: H16-O1-N2-C3 174°; N2-C3-N4-C5 -150°; C3-N4-C5-C6 94°; N4-C5-C6-N7 -117°; C3-N4-C11-C12 27°; hydrogen bond N10-H···N15 2.15 Å | 2.23
- 5: H16-O1-N2-C3 169°; N2-C3-N4-C5 30°; C3-N4-C5-C6 61°; N4-C5-C6-N7 98°; C3-N4-C11-C12 22°; hydrogen bond N10-H···O1 2.14 Å | 3.01